**Geometry and vibrations (calculated, isolated molecules, Å, at the energy minimum)**

**CC(C)(C)[C@@H]1C[C@@H]2CCCC[C@@]21NO, C12H23NO**

Vibrational wavenumbers, cm⁻¹: 44, 86, 102, 144, 162, 178, 234, 248, 264, 277, 282, 285, 319, 324, 336, 357, 380, 397, 428, 435, 471, 532, 552, 598, 656, 710, 764, 808, 851, 858, 896, 916, 930, 949, 951, 955, 960, 975, 992, 1012, 1031, 1042, 1062, 1069, 1078, 1084, 1121, 1138, 1178, 1193, 1204, 1219, 1236, 1255, 1262, 1273, 1293, 1311, 1313, 1340, 1353, 1365, 1374, 1385, 1388, 1394, 1399, 1403, 1419, 1435, 1479, 1484, 1488, 1488, 1493, 1496, 1499, 1503, 1508, 1510, 1519, 1528, 2980, 3015, 3020, 3021, 3023, 3032, 3037, 3040, 3050, 3060, 3066, 3077, 3093, 3094, 3095, 3099, 3102, 3111, 3113, 3119, 3131, 3459, 3836
Zero-point energy: 212.9 kcal/mol
Entropy at 298.15 K (vibrations below 60 cm^-1 counted as 60): 490.3 J/(mol K)
Rotational constants (GHz): 1.064, 0.516, 0.464

37
CC(C)(C)[C@@H]1C[C@@H]2CCCC[C@@]21NO C12H23NO
H -4.1513 -0.2168 0.4829
H -2.1195 0.9965 2.4232
H -2.8287 -0.6119 2.5993
C -2.0012 -0.0551 2.1561
H -2.8587 -2.1995 0.5971
H 1.7436 -1.3013 -2.2492
C -1.9167 -1.7265 0.3146
H -1.7669 -1.9040 -0.7513
H 0.5508 -1.5945 -0.1539
H 0.8283 2.2356 -0.9354
H -3.4109 1.3735 0.2752
H 3.4403 -0.8592 -2.2731
H 1.2507 -1.2612 1.4178
H -0.4614 -0.3749 -1.8715
C 0.6680 0.4934 0.3351
N 1.0467 1.2361 1.5287
C 2.1207 0.7947 -1.8744
H 1.9605 1.0699 -2.9201
C -3.2966 0.3105 0.0567
C -0.5123 0.6328 -1.4574
C 1.2295 -0.9296 0.3779
O 2.4638 1.5132 1.4675
H -3.3266 0.1816 -1.0264
H 2.7776 1.1677 2.3054
H 2.9187 -2.1198 -0.2054
C 0.8891 1.1513 -1.0619
C -1.9889 -0.2338 0.6387
H 2.9584 1.3935 -1.5092
H -1.0692 -0.4067 2.5983
H -1.1232 -2.2265 0.8651
H 3.3402 -0.4604 0.2079
H -1.1082 1.6537 0.3099
C 2.5955 -1.0807 -0.2906
H -1.1170 1.2577 -2.1115
C 2.4968 -0.6779 -1.7567
H 0.6371 2.1621 1.4432
C -0.8591 0.6166 0.0473

**CC(C)(C)[C@@H]1C[C@@H]2CCCC[C@]21NO, C12H23NO**

Vibrational wavenumbers, cm⁻¹: 83, 99, 120, 165, 185, 216, 243, 258, 266, 281, 289, 298, 308, 326, 339, 355, 384, 393, 434, 468, 500, 504, 538, 588, 636, 727, 780, 811, 837, 839, 870, 911, 936, 946, 950, 953, 963, 970, 984, 999, 1032, 1034, 1042, 1070, 1076, 1088, 1112, 1135, 1176, 1187, 1196, 1221, 1246, 1248, 1264, 1273, 1287, 1295, 1310, 1339, 1347, 1353, 1371, 1373, 1382, 1391, 1397, 1401, 1425, 1440, 1484, 1487, 1489, 1489, 1493, 1496, 1500, 1505, 1512, 1517, 1524, 1538, 3008, 3014, 3016, 3020, 3023, 3030, 3039, 3042, 3045, 3057, 3071, 3084, 3090, 3091, 3096, 3098, 3100, 3100, 3116, 3123, 3139, 3491, 3826
Zero-point energy: 213.0 kcal/mol
Entropy at 298.15 K (vibrations below 60 cm^-1 counted as 60): 480.0 J/(mol K)
Rotational constants (GHz): 1.208, 0.509, 0.452

37
CC(C)(C)[C@@H]1C[C@@H]2CCCC[C@]21NO C12H23NO
H 2.9939 1.3854 -1.9686
H 3.1319 -0.8840 -2.7426
H -2.8050 1.4188 0.2482
H 1.4288 -0.8518 -3.2050
H 3.8146 -0.4075 -0.3610
H -0.2176 1.8779 -0.2669
C 2.7854 -0.5754 -0.0391
O 0.9131 1.8151 1.3101
H 1.9039 1.9166 -0.6976
H -1.8067 -1.4178 -0.1279
C -1.6667 -0.3416 -0.2734
H -1.9294 -0.5653 3.5094
C -0.8598 -0.2120 -1.5796
H -1.6126 1.0012 2.7930
H 2.6865 -1.6280 0.2341
H -0.5340 -1.6834 1.8037
H 0.3881 -0.3637 2.5198
N -0.3244 1.4671 0.6545
H -1.1189 -0.8754 -2.4022
H 0.3729 -1.6633 -0.5792
C 0.3890 -0.5760 -0.7133
C -1.7648 -0.0532 2.5597
C -0.3936 0.0064 0.5167
H -3.8591 0.3197 2.2160
H -3.8001 0.0714 -0.3121
H 1.2819 1.5476 -2.3226
C 1.9946 1.2495 -1.5515
H 2.5974 0.0313 0.8453
C 1.8095 -0.2171 -1.1587
H 2.0345 -2.1385 -2.1560
C -0.4802 -0.5967 1.9034
H 0.6052 2.3056 2.0754
C 2.1177 -1.0757 -2.3889
C -2.9078 0.3339 0.2589
C -3.0394 -0.1869 1.7040
H -0.8155 0.8109 -1.9559
H -3.3135 -1.2451 1.6499

**CC(C)(C)[C@@H]1C[C@H]2CCCC[C@@]21NO, C12H23NO**

Vibrational wavenumbers, cm⁻¹: 87, 101, 110, 147, 173, 218, 235, 257, 268, 276, 294, 304, 307, 316, 340, 376, 379, 391, 438, 458, 503, 516, 538, 574, 671, 729, 757, 817, 837, 856, 873, 891, 932, 947, 949, 950, 958, 967, 982, 993, 1022, 1045, 1048, 1064, 1076, 1107, 1130, 1140, 1164, 1189, 1202, 1220, 1229, 1248, 1266, 1269, 1284, 1303, 1307, 1325, 1338, 1352, 1366, 1374, 1376, 1379, 1399, 1402, 1429, 1431, 1476, 1482, 1488, 1491, 1491, 1494, 1498, 1510, 1511, 1516, 1523, 1524, 3020, 3023, 3026, 3028, 3033, 3034, 3046, 3052, 3056, 3070, 3072, 3075, 3084, 3097, 3097, 3102, 3103, 3104, 3119, 3122, 3135, 3505, 3838
Zero-point energy: 213.1 kcal/mol
Entropy at 298.15 K (vibrations below 60 cm^-1 counted as 60): 481.6 J/(mol K)
Rotational constants (GHz): 1.027, 0.538, 0.489

37
CC(C)(C)[C@@H]1C[C@H]2CCCC[C@@]21NO C12H23NO
C 2.2111 0.5777 0.9379
H -1.1818 0.5222 1.6912
H 1.0003 -1.6731 -2.7792
C -0.3276 0.1397 1.1303
C 0.9886 0.9266 3.0613
C -0.3263 0.6644 -1.6321
H 3.0042 1.2114 1.3381
H 1.3739 3.1138 1.5144
H -0.8675 1.6042 -1.7426
C -0.1651 -1.4153 1.2352
H 0.5246 2.5733 0.0638
H 2.4546 -0.4542 1.1933
H 1.1858 -0.0947 3.3895
H 0.0926 -3.3584 -1.3071
H -1.7078 -0.2974 -2.9947
H -3.3538 0.8990 0.5058
H 0.6744 -1.7911 1.8185
H 0.7400 0.8933 -1.6116
H -0.3627 2.7905 1.5702
H -1.0849 -1.8850 1.5738
C -0.7189 -0.0849 -0.3685
H -0.2129 0.1792 -3.7356
H -1.5017 -2.6257 -1.2982
O -2.8153 0.9592 -0.2854
H 2.2297 0.6774 -0.1462
C -0.0900 -1.7030 -2.6974
H -2.4673 -0.6990 -1.2163
C -0.6275 -0.2638 -2.8290
H 1.8055 1.5579 3.4146
H -0.4489 -2.2900 -3.5443
C -0.4341 -2.4046 -1.3685
H 1.0537 -1.2105 -0.4879
C 0.0011 -1.4328 -0.2958
N -2.1699 -0.3335 -0.3193
H 0.0680 1.2643 3.5394
C 0.5847 2.4565 1.1450
C 0.8711 1.0066 1.5372

**O=C(Oc1ccccn1)N1CCO[C@@H]1COc1cnc[nH]1, C13H14N4O4**

Vibrational wavenumbers, cm⁻¹: 6, 28, 54, 62, 69, 80, 92, 101, 134, 151, 194, 224, 256, 262, 319, 346, 405, 422, 445, 471, 491, 524, 558, 624, 636, 652, 667, 694, 711, 738, 751, 761, 782, 792, 813, 823, 856, 867, 877, 901, 925, 968, 984, 992, 1011, 1014, 1019, 1026, 1066, 1086, 1098, 1118, 1122, 1128, 1142, 1149, 1156, 1164, 1238, 1250, 1261, 1270, 1273, 1278, 1288, 1309, 1317, 1323, 1365, 1385, 1396, 1412, 1426, 1441, 1471, 1478, 1496, 1516, 1527, 1528, 1541, 1624, 1630, 1648, 1799, 3048, 3070, 3071, 3118, 3122, 3139, 3145, 3190, 3202, 3220, 3228, 3257, 3263, 3438
Zero-point energy: 172.7 kcal/mol
Entropy at 298.15 K (vibrations below 60 cm^-1 counted as 60): 570.9 J/(mol K)
Rotational constants (GHz): 0.491, 0.258, 0.202

35
O=C(Oc1ccccn1)N1CCO[C@@H]1COc1cnc[nH]1 C13H14N4O4
N -0.8225 -1.1516 -0.6774
O -0.9660 -3.3999 -0.6614
H -1.3571 2.9963 1.8897
N -2.5221 1.3079 2.4459
C -2.1348 -1.4364 -1.2414
C 3.4452 3.2191 -1.1169
H -2.8571 -0.7807 2.8434
C -2.1616 -0.0235 2.5280
O 0.0028 -1.2150 2.0984
H -0.0334 -3.2297 1.8916
H -2.9293 -3.0826 -0.0541
N -0.3876 1.0905 1.8757
H 4.0514 4.1096 -1.1817
H 2.8238 3.5784 0.9112
O -0.5447 0.7985 -1.8125
H 0.5277 1.3198 1.4970
C 2.5367 1.2156 -2.0574
H -2.1259 -1.2302 -2.3095
C -1.4409 1.9368 2.0565
H 3.8366 2.5436 -3.1243
C 2.7621 2.9259 0.0514
H 2.3980 0.5042 -2.8564
H -1.6052 -2.4478 1.6627
C -0.5366 -2.3649 1.4652
C 1.9036 1.0239 -0.8377
O 1.1601 -0.1181 -0.6166
H 0.7837 -2.4307 -0.2447
H -2.6791 -3.5021 -1.7580
C -0.2789 -2.3384 -0.0389
H -2.9065 -0.8304 -0.7696
C -2.2886 -2.9282 -0.9239
N 1.9927 1.8381 0.1956
C -0.8477 -0.1599 2.1713
C 3.3251 2.3454 -2.1936
C -0.1236 -0.0836 -1.1077

**COCOc1nncc2ncc(NC(=O)c3nnno3)nc12, C10H8N8O4**

Vibrational wavenumbers, cm⁻¹: 24, 26, 37, 51, 63, 66, 96, 114, 152, 166, 189, 200, 206, 236, 268, 292, 334, 346, 443, 450, 462, 515, 527, 548, 561, 590, 618, 638, 659, 683, 691, 703, 725, 742, 759, 804, 833, 881, 922, 926, 942, 968, 968, 980, 988, 1045, 1059, 1082, 1117, 1150, 1186, 1190, 1208, 1232, 1248, 1296, 1332, 1346, 1363, 1374, 1401, 1418, 1422, 1449, 1467, 1479, 1499, 1501, 1513, 1520, 1543, 1575, 1617, 1624, 1625, 1785, 3018, 3059, 3092, 3158, 3173, 3199, 3236, 3553
Zero-point energy: 129.4 kcal/mol
Entropy at 298.15 K (vibrations below 60 cm^-1 counted as 60): 587.2 J/(mol K)
Rotational constants (GHz): 0.506, 0.133, 0.108

30
COCOc1nncc2ncc(NC(=O)c3nnno3)nc12 C10H8N8O4
N 5.3911 2.7345 0.7630
N -2.8665 -2.1079 -0.0720
H -0.8640 3.2246 1.5629
N 4.1374 2.1658 0.7216
N 1.3953 1.8259 0.8762
O 1.2173 4.0029 1.6097
H -4.5845 0.4801 0.9723
H 2.0735 1.1357 0.5794
O -0.6066 -2.4159 -0.3465
H -0.4571 -3.1708 -4.1036
C -1.3366 -0.3130 0.4119
C -0.9015 -3.6885 -0.9435
N -0.0679 0.1460 0.4493
C 1.8615 3.0539 1.2314
C 0.0718 1.3848 0.8543
C 3.3525 3.1253 1.0981
C -1.6511 -1.6452 -0.0145
O 3.9820 4.2472 1.3744
C -1.0301 2.2107 1.2359
C -2.4230 0.4779 0.7772
C -3.7168 -0.1026 0.6949
H -1.7489 -4.1435 -0.4442
N 5.3463 3.9267 1.1320
H 0.7161 -3.8558 -2.9562
O -1.2204 -3.5653 -2.2767
C -0.1186 -3.1600 -3.0732
N -2.2594 1.7589 1.1955
H 0.2125 -2.1561 -2.8071
H 0.0216 -4.2505 -0.7968
N -3.9259 -1.3259 0.2942

**C#C[C@@H](O)CC(F)F, C5H6F2O**

Vibrational wavenumbers, cm⁻¹: 62, 99, 116, 191, 245, 273, 360, 401, 498, 542, 575, 580, 652, 682, 861, 948, 1000, 1081, 1107, 1139, 1155, 1229, 1301, 1315, 1377, 1402, 1423, 1453, 1474, 2174, 3037, 3080, 3129, 3145, 3461, 3844
Zero-point energy: 64.9 kcal/mol
Entropy at 298.15 K (vibrations below 60 cm^-1 counted as 60): 382.3 J/(mol K)
Rotational constants (GHz): 4.226, 1.030, 0.968

14
C#C[C@@H](O)CC(F)F C5H6F2O
C 0.5820 -0.2369 0.2061
H 0.5256 -1.2743 0.5467
C 1.6346 -0.1391 -0.8105
C -1.8612 0.0105 0.6633
O 0.8340 0.6244 1.3098
H -0.7274 1.2145 -0.6667
H -1.0148 -0.4436 -1.2233
H 1.7285 0.4659 1.6187
C 2.5138 -0.0623 -1.6310
F -1.9758 -1.3020 1.0136
F -3.0495 0.3802 0.1171
H 3.2853 0.0061 -2.3573
C -0.7688 0.1710 -0.3588
H -1.7066 0.5856 1.5723